Bonds broken and formed, calculated (gas phase, 298.15 K, bond dissociation enthalpies in kJ/mol, ±2 kJ/mol)

CC(=O)NN1CCC(C(C)C)C1 + bromine (BrBr) -> bromomethane (CBr) + CC(=O)NN1CCC(C(C)Br)C1
Broken: C-C in CC(=O)NN1CCC(C(C)C)C1 371, Br-Br in bromine (BrBr) 192
Formed: C-Br in bromomethane (CBr) 294, C-Br in CC(=O)NN1CCC(C(C)Br)C1 300
ΔH = 563 - 594 = -31 kJ/mol

C=COC(=O)CS(C)(=O)=O + hydrogen bromide (Br) -> CS(=O)(=O)CBr + C=COC=O
Broken: C-C in C=COC(=O)CS(C)(=O)=O 390, Br-H in hydrogen bromide (Br) 365
Formed: C-Br in CS(=O)(=O)CBr 288, C-H in C=COC=O 414
ΔH = 755 - 702 = 53 kJ/mol

CC(=O)Nc1cc(CN)nc(C(=O)O)c1 + hydrogen sulfide (S) -> NCS + CC(=O)Nc1ccnc(C(=O)O)c1
Broken: C-C in CC(=O)Nc1cc(CN)nc(C(=O)O)c1 394, S-H in hydrogen sulfide (S) 380
Formed: C-S in NCS 289, C-H in CC(=O)Nc1ccnc(C(=O)O)c1 458
ΔH = 774 - 747 = 27 kJ/mol